Computed acidities (isolated molecules, 298.15 K, from a machine-learned potential, ±0.02 eV)

CCNC(=O)CS(C)(=O)=O:

{"ion_formed": "CCNC(=O)[CH-]S(C)(=O)=O", "atom": "C", "deprotonation_enthalpy_ev": 14.930}
{"ion_formed": "CC[N-]C(=O)CS(C)(=O)=O", "atom": "N", "deprotonation_enthalpy_ev": 15.021}
{"ion_formed": "[CH2-]S(=O)(=O)CC(=O)NCC", "atom": "C", "deprotonation_enthalpy_ev": 15.493}

COC(O)C(=O)OCC(=O)O:

{"ion_formed": "COC(O)C(=O)OCC(=O)[O-]", "atom": "O", "deprotonation_enthalpy_ev": 14.297}
{"ion_formed": "CO[C-](O)C(=O)OCC(=O)O", "atom": "C", "deprotonation_enthalpy_ev": 15.203}
{"ion_formed": "COC(O)C(=O)O[CH-]C(=O)O", "atom": "C", "deprotonation_enthalpy_ev": 15.480}

C=CS(=O)(=O)CCN:

{"ion_formed": "C=CS(=O)(=O)[CH-]CN", "atom": "C", "deprotonation_enthalpy_ev": 15.615}
{"ion_formed": "C=CS(=O)(=O)CC[NH-]", "atom": "N", "deprotonation_enthalpy_ev": 16.483}

CN1CCN(C(=O)O)CC1:

{"ion_formed": "CN1CCN(C(=O)[O-])CC1", "atom": "O", "deprotonation_enthalpy_ev": 14.918}

OCC(Cl)CCc1ccccc1:

{"ion_formed": "[O-]CC(Cl)CCc1ccccc1", "atom": "O", "deprotonation_enthalpy_ev": 15.700}